Bond strengths, computed (gas phase, 298.15 K, from a machine-learned potential, ±3 kJ/mol)

**CS(=O)(=O)c1cccc(CCC#N)c1**

{"bond": "C-C", "radicals_formed": "[CH2]Cc1cccc(S(C)(=O)=O)c1 + [C]#N", "bond_dissociation_enthalpy_kj_per_mol": 509.7}
{"bond": "C-H", "radicals_formed": "CS(=O)(=O)c1[c]ccc(CCC#N)c1 + [H]", "bond_dissociation_enthalpy_kj_per_mol": 483.0}
{"bond": "C-H", "radicals_formed": "CS(=O)(=O)c1[c]c(CCC#N)ccc1 + [H]", "bond_dissociation_enthalpy_kj_per_mol": 478.2}
{"bond": "C-H", "radicals_formed": "CS(=O)(=O)c1c[c]cc(CCC#N)c1 + [H]", "bond_dissociation_enthalpy_kj_per_mol": 473.8}
{"bond": "C-H", "radicals_formed": "CS(=O)(=O)c1cc[c]c(CCC#N)c1 + [H]", "bond_dissociation_enthalpy_kj_per_mol": 472.0}
{"bond": "C-C", "radicals_formed": "CS(=O)(=O)c1c[c]ccc1 + [CH2]CC#N", "bond_dissociation_enthalpy_kj_per_mol": 440.3}
{"bond": "C-H", "radicals_formed": "[CH2]S(=O)(=O)c1cccc(CCC#N)c1 + [H]", "bond_dissociation_enthalpy_kj_per_mol": 437.1}
{"bond": "C-H", "radicals_formed": "CS(=O)(=O)c1cccc(C[CH]C#N)c1 + [H]", "bond_dissociation_enthalpy_kj_per_mol": 395.8}
{"bond": "C-H", "radicals_formed": "CS(=O)(=O)c1cccc([CH]CC#N)c1 + [H]", "bond_dissociation_enthalpy_kj_per_mol": 378.5}
{"bond": "C-S", "radicals_formed": "C[S](=O)=O + N#CCCc1c[c]ccc1", "bond_dissociation_enthalpy_kj_per_mol": 351.0}
{"bond": "C-S", "radicals_formed": "[CH3] + N#CCCc1cccc([S](=O)=O)c1", "bond_dissociation_enthalpy_kj_per_mol": 304.2}
{"bond": "C-C", "radicals_formed": "[CH2]c1cccc(S(C)(=O)=O)c1 + [CH2]C#N", "bond_dissociation_enthalpy_kj_per_mol": 301.4}

**CS(=O)(=O)c1cccc(CCC(N)=O)c1**

{"bond": "C-H", "radicals_formed": "CS(=O)(=O)c1[c]ccc(CCC(N)=O)c1 + [H]", "bond_dissociation_enthalpy_kj_per_mol": 479.3}
{"bond": "C-H", "radicals_formed": "CS(=O)(=O)c1[c]c(CCC(N)=O)ccc1 + [H]", "bond_dissociation_enthalpy_kj_per_mol": 476.6}
{"bond": "C-H", "radicals_formed": "CS(=O)(=O)c1c[c]cc(CCC(N)=O)c1 + [H]", "bond_dissociation_enthalpy_kj_per_mol": 472.9}
{"bond": "C-H", "radicals_formed": "CS(=O)(=O)c1cc[c]c(CCC(N)=O)c1 + [H]", "bond_dissociation_enthalpy_kj_per_mol": 472.7}
{"bond": "N-H", "radicals_formed": "CS(=O)(=O)c1cccc(CCC([NH])=O)c1 + [H]", "bond_dissociation_enthalpy_kj_per_mol": 472.3}
{"bond": "C-C", "radicals_formed": "CS(=O)(=O)c1c[c]ccc1 + [CH2]CC(N)=O", "bond_dissociation_enthalpy_kj_per_mol": 440.5}
{"bond": "C-H", "radicals_formed": "[CH2]S(=O)(=O)c1cccc(CCC(N)=O)c1 + [H]", "bond_dissociation_enthalpy_kj_per_mol": 436.4}
{"bond": "C-N", "radicals_formed": "CS(=O)(=O)c1cccc(CC[C]=O)c1 + [NH2]", "bond_dissociation_enthalpy_kj_per_mol": 418.3}
{"bond": "C-H", "radicals_formed": "CS(=O)(=O)c1cccc(C[CH]C(N)=O)c1 + [H]", "bond_dissociation_enthalpy_kj_per_mol": 397.5}
{"bond": "C-H", "radicals_formed": "CS(=O)(=O)c1cccc([CH]CC(N)=O)c1 + [H]", "bond_dissociation_enthalpy_kj_per_mol": 376.1}
{"bond": "C-C", "radicals_formed": "[CH2]Cc1cccc(S(C)(=O)=O)c1 + N[C]=O", "bond_dissociation_enthalpy_kj_per_mol": 373.4}
{"bond": "C-S", "radicals_formed": "C[S](=O)=O + NC(=O)CCc1c[c]ccc1", "bond_dissociation_enthalpy_kj_per_mol": 351.1}
{"bond": "C-C", "radicals_formed": "[CH2]c1cccc(S(C)(=O)=O)c1 + [CH2]C(N)=O", "bond_dissociation_enthalpy_kj_per_mol": 319.0}
{"bond": "C-S", "radicals_formed": "[CH3] + NC(=O)CCc1cccc([S](=O)=O)c1", "bond_dissociation_enthalpy_kj_per_mol": 300.2}

**CS(=O)(=O)c1cccc(CCC2CC2)c1**

{"bond": "C-H", "radicals_formed": "CS(=O)(=O)c1[c]ccc(CCC2CC2)c1 + [H]", "bond_dissociation_enthalpy_kj_per_mol": 480.0}
{"bond": "C-H", "radicals_formed": "CS(=O)(=O)c1[c]c(CCC2CC2)ccc1 + [H]", "bond_dissociation_enthalpy_kj_per_mol": 476.6}
{"bond": "C-H", "radicals_formed": "CS(=O)(=O)c1c[c]cc(CCC2CC2)c1 + [H]", "bond_dissociation_enthalpy_kj_per_mol": 472.5}
{"bond": "C-H", "radicals_formed": "CS(=O)(=O)c1cc[c]c(CCC2CC2)c1 + [H]", "bond_dissociation_enthalpy_kj_per_mol": 471.7}
{"bond": "C-H", "radicals_formed": "CS(=O)(=O)c1cccc(CCC2[CH]C2)c1 + [H]", "bond_dissociation_enthalpy_kj_per_mol": 455.2}
{"bond": "C-H", "radicals_formed": "CS(=O)(=O)c1cccc(CC[C]2CC2)c1 + [H]", "bond_dissociation_enthalpy_kj_per_mol": 444.3}
{"bond": "C-C", "radicals_formed": "CS(=O)(=O)c1c[c]ccc1 + [CH2]CC1CC1", "bond_dissociation_enthalpy_kj_per_mol": 437.1}
{"bond": "C-H", "radicals_formed": "[CH2]S(=O)(=O)c1cccc(CCC2CC2)c1 + [H]", "bond_dissociation_enthalpy_kj_per_mol": 436.3}
{"bond": "C-C", "radicals_formed": "[CH2]Cc1cccc(S(C)(=O)=O)c1 + [CH]1CC1", "bond_dissociation_enthalpy_kj_per_mol": 416.8}
{"bond": "C-H", "radicals_formed": "CS(=O)(=O)c1cccc(C[CH]C2CC2)c1 + [H]", "bond_dissociation_enthalpy_kj_per_mol": 406.6}
{"bond": "C-H", "radicals_formed": "CS(=O)(=O)c1cccc([CH]CC2CC2)c1 + [H]", "bond_dissociation_enthalpy_kj_per_mol": 372.5}
{"bond": "C-S", "radicals_formed": "C[S](=O)=O + [c]1cccc(CCC2CC2)c1", "bond_dissociation_enthalpy_kj_per_mol": 349.8}
{"bond": "C-C", "radicals_formed": "[CH2]c1cccc(S(C)(=O)=O)c1 + [CH2]C1CC1", "bond_dissociation_enthalpy_kj_per_mol": 317.0}
{"bond": "C-S", "radicals_formed": "[CH3] + O=[S](=O)c1cccc(CCC2CC2)c1", "bond_dissociation_enthalpy_kj_per_mol": 300.2}